Computed tautomers (isolated molecules, 298.15 K, machine-learned potential, ±0.7 kcal/mol)

| tautomer A | tautomer B | ΔH (A to B) (kcal/mol) | ΔG (A to B) (kcal/mol) | B at equilibrium (%) |
| --- | --- | --- | --- | --- |
| CNC1COCC2CSCCCC21C(C)=O | C=C(O)C12CCCSCC1COCC2NC | 12.5 | 13.8 | <1 |